Distorted molecules, calculated positions (Å), relaxed positions (Å), forces (kcal/mol/Å, ±0.2) and work on the way back, half of force times distance (kcal/mol). Atoms in the order of the SMILES, hydrogens last

# COCOC(=O)CCO

atom x y z x0 y0 z0 Fx Fy Fz work
C1 -1.481 -1.516 2.252 -1.541 -1.570 2.265 -9.6 -46.4 7.1 1.6
O2 -2.113 -0.853 1.166 -2.054 -0.861 1.149 52.4 -28.5 -30.8 1.9
C3 -1.519 -1.335 0.005 -1.556 -1.314 -0.052 -60.7 -22.4 -63.3 2.7
O4 -0.085 -0.889 -0.285 -0.162 -0.999 -0.199 -123.4 -500.0 218.5 41.6
C5 -0.041 0.129 -0.654 0.113 0.234 -0.672 195.9 494.8 -205.3 42.9
O6 -0.706 0.992 -1.174 -0.729 1.012 -1.045 -64.7 2.5 7.8 1.3
C7 1.547 0.427 -0.666 1.592 0.503 -0.679 -29.1 100.0 -44.0 3.4
C8 1.970 1.924 -1.297 1.920 1.807 -1.384 -174.0 -78.0 -52.8 11.2
O9 1.418 3.041 -0.609 1.373 2.923 -0.715 -39.4 -27.5 -11.7 3.1
H10 -2.050 -1.173 3.066 -2.032 -1.168 3.144 5.1 23.3 35.7 1.5
H11 -0.361 -1.326 2.263 -0.463 -1.434 2.356 -36.0 -9.8 6.6 2.7
H12 -1.816 -2.648 2.323 -1.763 -2.636 2.178 29.8 40.8 -19.4 2.4
H13 -1.577 -2.503 -0.156 -1.588 -2.402 -0.122 13.8 54.6 18.1 3.0
H14 -2.054 -0.817 -0.842 -2.119 -0.834 -0.842 8.3 -18.8 21.5 -0.1
H15 1.845 0.499 0.319 1.927 0.540 0.359 20.2 -10.1 51.5 1.7
H16 2.057 -0.301 -1.240 2.097 -0.344 -1.148 12.5 -20.4 -7.9 0.3
H17 2.969 1.843 -1.320 2.998 1.951 -1.397 81.9 20.8 -6.2 2.5
H18 1.379 1.726 -2.551 1.572 1.763 -2.419 49.3 26.1 78.8 10.4
H19 0.388 2.929 -0.618 0.417 2.829 -0.777 67.8 -0.9 -4.3 1.4

Sum of the work: 135.6 kcal/mol. Energy above the relaxed shape: 128.2 kcal/mol

# CSNC(=S)N[N+](=O)[O-]

atom x y z x0 y0 z0 Fx Fy Fz work
C1 -2.263 -0.304 1.472 -2.162 -0.435 1.550 124.0 -325.4 171.1 34.2
S2 -0.475 -0.306 2.175 -0.462 -0.327 2.119 -80.1 -12.6 21.8 -1.0
N3 0.074 0.163 0.748 0.322 0.170 0.703 150.9 70.4 -114.1 21.5
C4 0.601 -0.686 -0.222 0.631 -0.663 -0.307 8.0 -45.4 -19.4 0.4
S5 0.375 -2.396 -0.430 0.248 -2.255 -0.433 3.8 73.4 11.2 4.9
N6 1.564 -0.130 -1.380 1.366 -0.116 -1.368 -80.0 -84.6 107.2 8.0
N7 1.703 1.137 -1.584 1.708 1.193 -1.629 47.0 111.2 -87.2 5.2
O8 2.278 1.468 -2.645 2.225 1.376 -2.712 -14.5 -30.7 10.9 1.4
O9 1.403 2.044 -0.807 1.485 2.044 -0.779 -15.5 -29.4 37.2 -0.1
H10 -2.312 -1.136 0.748 -2.246 -1.182 0.766 10.5 10.8 2.1 0.1
H11 -2.597 0.432 1.125 -2.524 0.534 1.217 -106.3 263.8 -99.2 5.0
H12 -2.720 -0.815 2.390 -2.733 -0.756 2.420 -8.1 32.3 -29.2 0.6
H13 0.743 1.092 0.692 0.603 1.137 0.610 -56.8 -51.5 1.4 2.8
H14 1.315 -0.795 -2.114 1.539 -0.717 -2.159 17.2 17.8 -13.9 2.9

Sum of the work: 86.0 kcal/mol. Energy above the relaxed shape: 81.4 kcal/mol

# O=C=CCCO

atom x y z x0 y0 z0 Fx Fy Fz work
O1 1.639 1.428 2.165 1.700 1.439 2.233 191.9 35.3 216.1 13.4
C2 0.934 1.298 1.371 0.934 1.298 1.371 -185.7 -34.1 -208.3 0.0
C3 0.056 1.135 0.405 0.056 1.135 0.405 -6.0 -1.1 -8.1 0.0
C4 -0.778 -0.116 0.273 -0.778 -0.116 0.273 1.9 1.9 -0.9 0.0
C5 -0.366 -0.937 -0.941 -0.366 -0.937 -0.941 -0.7 -0.8 1.3 0.0
O6 0.968 -1.393 -0.842 0.968 -1.393 -0.842 0.2 -0.7 -0.2 0.0
H7 -0.035 1.948 -0.301 -0.035 1.948 -0.301 0.1 -0.2 0.6 0.0
H8 -0.669 -0.730 1.166 -0.669 -0.730 1.166 -0.3 -0.5 0.2 0.0
H9 -1.831 0.155 0.186 -1.831 0.155 0.186 -0.8 -0.6 0.0 0.0
H10 -0.509 -0.348 -1.852 -0.509 -0.348 -1.852 0.0 0.4 -0.2 0.0
H11 -0.986 -1.828 -1.015 -0.986 -1.828 -1.015 0.1 -0.2 -0.3 0.0
H12 1.519 -0.622 -0.682 1.519 -0.622 -0.682 -0.7 0.8 -0.1 0.0

Sum of the work: 13.4 kcal/mol. Energy above the relaxed shape: 12.2 kcal/mol

# C[Si](C)(C)[C@H](Cl)CCC(F)F

atom x y z x0 y0 z0 Fx Fy Fz work
C1 -2.385 0.496 2.106 -2.385 0.496 2.106 -65.7 -13.2 41.3 0.0
Si2 -0.960 0.783 1.199 -0.836 0.808 1.121 121.3 25.9 -76.1 10.8
C3 0.629 1.087 2.237 0.629 1.087 2.237 -22.5 -4.0 0.6 0.0
C4 -1.080 2.271 -0.018 -1.080 2.271 -0.018 -11.4 -11.8 15.4 0.0
C5 -0.496 -0.706 0.031 -0.496 -0.706 0.031 -13.1 7.7 11.3 0.0
Cl6 -0.331 -2.145 1.118 -0.331 -2.145 1.118 0.2 -3.8 0.9 0.0
C7 0.733 -0.587 -0.857 0.733 -0.587 -0.857 -0.7 5.8 4.4 0.0
C8 0.924 -1.766 -1.799 0.924 -1.766 -1.799 -1.7 -0.5 -0.2 0.0
C9 2.163 -1.620 -2.633 2.163 -1.620 -2.633 0.3 0.2 0.5 0.0
F10 2.081 -0.504 -3.413 2.081 -0.504 -3.413 0.0 -0.3 0.0 0.0
F11 2.292 -2.679 -3.476 2.292 -2.679 -3.476 -0.1 0.0 -0.1 0.0
H12 -2.635 1.369 2.712 -2.635 1.369 2.712 -1.5 -1.0 0.8 0.0
H13 -3.233 0.291 1.452 -3.233 0.291 1.452 -1.4 -0.2 1.6 0.0
H14 -2.259 -0.356 2.773 -2.259 -0.356 2.773 -1.8 -0.3 1.0 0.0
H15 0.448 1.938 2.897 0.448 1.938 2.897 2.0 0.2 1.9 0.0
H16 1.534 1.301 1.666 1.534 1.301 1.666 -5.4 -1.0 -4.5 0.0
H17 0.818 0.213 2.858 0.818 0.213 2.858 1.9 0.0 2.3 0.0
H18 -0.173 2.512 -0.573 -0.173 2.512 -0.573 1.3 -5.4 4.1 0.0
H19 -1.358 3.155 0.559 -1.358 3.155 0.559 -0.7 2.3 -1.8 0.0
H20 -1.877 2.086 -0.739 -1.877 2.086 -0.739 -0.9 2.2 -1.6 0.0
H21 -1.371 -0.925 -0.583 -1.371 -0.925 -0.583 0.2 -2.6 -2.1 0.0
H22 1.619 -0.465 -0.227 1.619 -0.465 -0.227 -0.5 0.1 -0.2 0.0
H23 0.631 0.329 -1.446 0.631 0.329 -1.446 0.0 -0.3 0.5 0.0
H24 0.074 -1.859 -2.479 0.074 -1.859 -2.479 0.4 0.0 0.1 0.0
H25 1.006 -2.695 -1.236 1.006 -2.695 -1.236 0.2 -0.1 -0.1 0.0
H26 3.081 -1.544 -2.050 3.081 -1.544 -2.050 -0.2 0.2 -0.2 0.0

Sum of the work: 10.8 kcal/mol. Energy above the relaxed shape: 10.1 kcal/mol

# CC(=O)CCOC(=S)C[Si](C)(C)C

atom x y z x0 y0 z0 Fx Fy Fz work
C1 -2.242 -2.538 2.037 -2.245 -2.430 2.004 13.3 293.1 -53.2 16.7
C2 -1.644 -2.251 0.693 -1.647 -2.163 0.649 -100.5 122.1 -78.8 7.3
O3 -2.140 -1.303 -0.077 -2.091 -1.318 -0.096 42.7 -84.0 76.0 1.0
C4 -0.538 -3.001 0.244 -0.451 -3.013 0.263 72.4 -25.7 -12.5 3.2
C5 0.243 -2.428 -1.001 0.321 -2.435 -0.894 225.7 -109.5 261.1 23.2
O6 0.945 -1.243 -0.312 0.942 -1.242 -0.400 -14.4 -21.6 -93.4 4.1
C7 1.548 -0.437 -1.336 1.562 -0.440 -1.272 -16.7 -20.5 120.4 3.8
S8 1.694 -0.741 -2.853 1.714 -0.750 -2.871 -0.1 -17.4 -69.9 0.7
C9 2.024 0.716 -0.634 2.029 0.793 -0.594 42.5 74.1 57.6 4.1
Si10 0.565 2.021 -0.167 0.587 1.986 -0.220 20.8 1.7 -41.4 1.3
C11 -0.209 1.539 1.409 -0.191 1.508 1.407 -39.4 -25.1 39.5 0.0
C12 -0.691 2.024 -1.577 -0.673 1.891 -1.585 150.4 -233.9 28.4 16.8
C13 1.336 3.794 -0.045 1.332 3.694 -0.102 7.0 -67.2 -86.4 5.8
H14 -3.190 -1.845 2.028 -3.208 -1.939 2.091 36.7 -42.7 10.3 2.0
H15 -1.468 -1.991 2.667 -1.568 -2.038 2.765 -24.4 -23.1 -0.3 1.7
H16 -2.330 -3.431 2.209 -2.344 -3.501 2.180 -26.0 -217.7 52.1 7.0
H17 0.078 -3.126 1.171 0.194 -3.153 1.132 7.7 3.7 -23.5 0.9
H18 -0.906 -4.000 0.124 -0.829 -4.003 -0.007 -4.1 -20.2 -13.4 0.8
H19 1.206 -3.148 -1.399 1.093 -3.113 -1.255 -70.6 40.8 26.0 6.6
H20 -0.277 -2.156 -1.675 -0.334 -2.177 -1.723 -155.8 84.0 -201.1 8.4
H21 2.771 1.282 -1.268 2.752 1.300 -1.228 -18.6 -12.9 18.1 0.4
H22 2.537 0.537 0.472 2.497 0.537 0.359 -29.7 -0.2 -65.5 4.3
H23 -1.021 2.309 1.712 -0.964 2.226 1.686 29.8 -31.4 -8.0 2.3
H24 0.558 1.478 2.190 0.546 1.478 2.210 -0.8 12.3 2.2 0.0
H25 -0.638 0.461 1.482 -0.661 0.527 1.328 7.9 44.2 -15.7 2.6
H26 -1.356 2.635 -1.556 -1.448 2.644 -1.437 -183.3 169.3 11.4 9.9
H27 -0.243 2.001 -2.517 -0.218 2.056 -2.562 25.2 8.1 -37.2 1.4
H28 -1.171 0.927 -1.571 -1.155 0.912 -1.596 16.1 51.1 7.0 -0.3
H29 1.604 4.058 -1.161 1.788 3.987 -1.048 5.9 -9.9 55.1 4.0
H30 0.504 4.357 0.139 0.569 4.433 0.144 -45.4 43.5 23.5 0.2
H31 2.067 3.777 0.711 2.101 3.739 0.670 25.9 15.2 11.7 -0.1

Sum of the work: 139.8 kcal/mol. Energy above the relaxed shape: 132.2 kcal/mol